Distorted molecules: calculated positions (Å) and forces (kJ/mol/Å, ±0.9); atoms in the order of the SMILES, hydrogens last

# C=CCNC(=S)NCOC

Energy above the relaxed shape: 23.5 kJ/mol

atom x y z Fx Fy Fz
C1 -1.307 0.010 -3.424 44.4 -72.8 -77.1
C2 -0.132 0.137 -2.774 -222.7 90.9 -7.4
C3 0.059 1.191 -1.718 -42.0 -93.1 -26.8
N4 0.401 0.533 -0.480 4.0 12.6 43.5
C5 0.941 1.214 0.558 -22.6 -63.6 45.2
S6 1.347 2.824 0.530 2.4 -2.6 -1.1
N7 1.107 0.453 1.704 -93.8 -102.0 -241.8
C8 1.102 -1.003 1.699 131.9 72.0 -14.9
O9 -0.142 -1.532 1.459 -111.7 -18.6 42.2
C10 -1.065 -1.242 2.514 45.4 -169.0 53.0
H11 -2.170 0.636 -3.229 19.6 11.3 16.9
H12 -1.458 -0.722 -4.255 29.7 57.1 90.4
H13 0.664 -0.520 -2.980 91.4 -57.2 -22.8
H14 0.870 1.811 -1.986 91.1 74.6 -22.5
H15 -0.813 1.843 -1.625 -8.2 -16.5 5.3
H16 -0.075 -0.339 -0.275 10.5 18.1 4.3
H17 1.480 0.954 2.432 97.6 101.0 184.6
H18 1.515 -1.318 2.664 -11.4 -1.4 -3.5
H19 1.754 -1.384 0.891 -27.9 17.3 30.3
H20 -0.711 -1.663 3.494 -8.5 28.6 -80.5
H21 -1.249 -0.212 2.642 -1.8 123.9 -5.6
H22 -1.987 -1.742 2.261 -17.6 -10.5 -12.1

# FC(F)CC#Cc1ccc(Cl)cc1

Energy above the relaxed shape: 244.1 kJ/mol

atom x y z Fx Fy Fz
F1 0.169 2.990 -2.764 -33.4 1.8 25.1
C2 -0.361 1.900 -3.349 668.6 180.8 -426.0
F3 -0.270 2.133 -4.740 -67.3 17.7 98.4
C4 0.471 0.727 -3.132 240.0 -103.2 -53.1
C5 0.348 0.327 -1.792 -33.8 -283.0 858.1
C6 0.285 -0.037 -0.547 -7.9 163.3 -672.1
C7 0.046 -0.468 0.785 31.1 64.4 94.0
C8 0.220 0.479 1.807 -134.8 -423.1 148.2
C9 0.023 -0.063 3.187 330.7 1364.7 -307.1
C10 -0.206 -1.224 3.473 -220.9 -1029.1 43.0
Cl11 -0.444 -1.756 5.065 -1.1 -27.8 110.2
C12 -0.352 -2.238 2.444 -20.5 -33.0 -100.1
C13 -0.272 -1.846 1.092 93.7 104.5 181.5
H14 -1.263 1.745 -3.096 -655.9 -49.5 165.9
H15 0.226 -0.110 -3.770 -56.4 -0.9 -37.9
H16 1.557 0.883 -3.346 -81.9 48.7 -3.2
H17 0.390 1.493 1.614 35.8 111.1 -8.6
H18 0.235 0.801 3.921 -66.8 -181.7 -61.9
H19 -0.524 -3.312 2.748 19.3 141.6 -44.2
H20 -0.222 -2.499 0.250 -38.7 -67.3 -10.3

# O=C/C=C\[C@@H](O)CC(=O)O

Energy above the relaxed shape: 62.1 kJ/mol

atom x y z Fx Fy Fz
O1 1.646 1.445 -1.083 -148.3 137.8 25.9
C2 2.408 0.538 -1.108 130.7 -238.7 -13.6
C3 2.144 -0.890 -0.633 181.5 159.3 -86.4
C4 0.956 -1.379 -0.380 -219.7 152.9 32.3
C5 -0.376 -0.603 -0.385 94.5 -85.3 -71.3
O6 -1.399 -1.606 -0.506 397.0 -145.7 30.2
C7 -0.536 0.195 0.889 -34.5 180.3 -75.7
C8 -1.876 0.955 0.854 562.3 61.2 467.5
O9 -2.684 0.788 0.075 -498.7 -60.0 -424.7
O10 -1.940 1.865 1.884 38.9 -78.1 -56.8
H11 3.410 0.686 -1.557 2.2 -12.9 14.5
H12 3.036 -1.516 -0.612 -26.4 9.2 10.7
H13 0.836 -2.355 -0.043 -9.5 -167.7 33.2
H14 -0.370 0.078 -1.262 -20.4 -30.7 48.6
H15 -2.158 -1.134 -0.562 -367.4 195.9 -32.4
H16 -0.535 -0.424 1.749 15.1 -61.5 84.9
H17 0.252 0.972 0.961 -32.3 -59.0 7.7
H18 -2.797 2.270 1.802 -65.0 42.9 5.5

# C#C[C@@H]1C=CCC[C@@H]1c1ccc(C)cc1

Energy above the relaxed shape: 85.9 kJ/mol

atom x y z Fx Fy Fz
C1 -2.248 0.425 -2.080 -259.8 836.8 -1485.5
C2 -2.080 -0.111 -1.135 214.6 -684.7 1213.2
C3 -1.874 -0.805 0.140 0.6 1.6 2.4
C4 -3.142 -0.763 0.963 4.0 2.4 3.0
C5 -3.281 0.001 2.048 -1.7 -3.8 -3.7
C6 -2.217 0.930 2.553 -0.7 2.1 0.3
C7 -1.105 1.127 1.529 0.6 -0.2 -0.4
C8 -0.690 -0.219 0.945 -4.7 -3.9 -2.5
C9 0.583 -0.196 0.139 -1.1 0.7 0.0
C10 1.384 -1.336 0.086 3.6 -2.6 -0.5
C11 2.555 -1.360 -0.662 -3.6 1.9 0.3
C12 2.965 -0.240 -1.384 -1.4 1.1 1.9
C13 4.218 -0.267 -2.212 0.3 0.3 -1.2
C14 2.166 0.901 -1.328 1.6 -2.1 -0.6
C15 0.993 0.924 -0.582 -2.0 1.8 0.3
H16 -2.419 0.986 -3.090 45.0 -148.5 268.3
H17 -1.641 -1.848 -0.090 0.4 -2.0 1.6
H18 -3.962 -1.385 0.628 -0.9 -0.7 0.2
H19 -4.213 -0.039 2.599 -0.3 0.4 0.3
H20 -2.669 1.890 2.810 0.6 -1.1 0.3
H21 -1.802 0.532 3.484 0.3 0.1 0.1
H22 -0.246 1.619 1.987 0.3 0.8 0.4
H23 -1.463 1.774 0.725 0.3 -0.1 0.6
H24 -0.537 -0.911 1.780 0.9 0.8 1.5
H25 1.092 -2.216 0.648 0.4 1.2 -0.3
H26 3.163 -2.255 -0.679 0.9 -1.6 0.4
H27 4.951 -0.955 -1.793 -0.4 0.4 -0.5
H28 4.002 -0.593 -3.231 0.6 -0.2 0.4
H29 4.670 0.722 -2.270 0.4 -0.4 -0.2
H30 2.467 1.786 -1.874 0.0 0.8 -0.5
H31 0.394 1.824 -0.566 1.1 -0.9 0.3